Enthalpies of isomers, computed (isolated molecules, 298.15 K, ±1 kJ/mol)

C8H13NO4

{"isomer": "CC(=O)OCC(=O)/C=C(/O)N(C)C", "relative_enthalpy_kj_per_mol": 60}
{"isomer": "CC(=O)OCC(=O)/C=C(\\O)N(C)C", "relative_enthalpy_kj_per_mol": 0}

C5H9NO2

{"isomer": "COC[C@H]1N[C@H]1C=O", "relative_enthalpy_kj_per_mol": 6}
{"isomer": "COC[C@H]1N[C@@H]1C=O", "relative_enthalpy_kj_per_mol": 0}

C15H20N4OS

{"isomer": "C#CN(c1nocc1SC)[C@H]1CN[C@H](C#N)C[C@H]1C(C)C", "relative_enthalpy_kj_per_mol": 27}
{"isomer": "C#CN(c1nocc1SC)[C@H]1CN[C@@H](C#N)C[C@H]1C(C)C", "relative_enthalpy_kj_per_mol": 13}
{"isomer": "C#CN(c1nocc1SC)[C@H]1CN[C@H](C#N)C[C@@H]1C(C)C", "relative_enthalpy_kj_per_mol": 0}

C8H16NP

{"isomer": "C/N=C(/CC1CC1)P(C)C", "relative_enthalpy_kj_per_mol": 4}
{"isomer": "C/N=C(\\CC1CC1)P(C)C", "relative_enthalpy_kj_per_mol": 0}

C9H12O2Si

{"isomer": "C=CO[C@H]([SiH3])/C=C\\c1ccco1", "relative_enthalpy_kj_per_mol": 1}
{"isomer": "C=CO[C@H]([SiH3])/C=C/c1ccco1", "relative_enthalpy_kj_per_mol": 0}

C12H22N2S

{"isomer": "C1CCC[C@]23CSCN[C@@H]2NC[C@H]3CC1", "relative_enthalpy_kj_per_mol": 19}
{"isomer": "C1CCC[C@]23CSCN[C@H]2NC[C@H]3CC1", "relative_enthalpy_kj_per_mol": 10}
{"isomer": "C1CCC[C@]23CSCN[C@@H]2NC[C@@H]3CC1", "relative_enthalpy_kj_per_mol": 8}
{"isomer": "C1CCC[C@]23CSCN[C@H]2NC[C@@H]3CC1", "relative_enthalpy_kj_per_mol": 0}

C11H9F3O3

{"isomer": "O=C1OC[C@H](c2ccc(C(F)(F)F)cc2)[C@@H]1O", "relative_enthalpy_kj_per_mol": 3}
{"isomer": "O=C1OC[C@H](c2ccc(C(F)(F)F)cc2)[C@H]1O", "relative_enthalpy_kj_per_mol": 0}

C3H4N2S2

{"isomer": "CSc1cnns1", "relative_enthalpy_kj_per_mol": 104}
{"isomer": "CSc1csnn1", "relative_enthalpy_kj_per_mol": 101}
{"isomer": "CSc1nncs1", "relative_enthalpy_kj_per_mol": 78}
{"isomer": "CSc1cnsn1", "relative_enthalpy_kj_per_mol": 21}
{"isomer": "CSc1ncsn1", "relative_enthalpy_kj_per_mol": 9}
{"isomer": "CSc1ncns1", "relative_enthalpy_kj_per_mol": 8}
{"isomer": "Nc1csc(S)n1", "relative_enthalpy_kj_per_mol": 0}